One bond to hydrogen stretched or pressed, computed positions (Å) and forces (eV/Å, ±0.009). Atoms in the order of the SMILES, hydrogens last

| molecule | bond | relaxed length (Å) | length (Å) | force on H, away from its neighbour (eV/Å) | energy above the relaxed shape (eV) |
| --- | --- | --- | --- | --- | --- |
| CC(C)(C)C/C=C\[SiH3] | C1–H9 | 1.08 | 1.31 | -3.90 | 0.52 |
| C#CC[C@@H](CC=O)c1ccccc1 | C13–H25 | 1.09 | 0.99 | 3.87 | 0.15 |

# CC(C)(C)C/C=C\[SiH3]

24
positions, forces
C -1.89 0.44 1.14 -3.05 -0.92 -0.70
C -1.04 0.40 -0.13 -0.27 -0.11 -0.07
C -1.69 1.28 -1.19 -0.01 0.02 -0.01
C -0.96 -1.04 -0.64 0.02 0.01 -0.02
C 0.37 0.95 0.14 0.00 0.03 0.07
C 1.11 0.25 1.23 0.03 -0.02 0.00
C 2.12 -0.63 1.09 -0.02 0.00 0.01
Si 2.88 -1.27 -0.47 0.02 -0.01 -0.02
H -3.12 0.08 0.88 3.66 1.09 0.80
H -1.92 1.45 1.56 -0.20 -0.03 -0.04
H -1.49 -0.23 1.91 -0.19 -0.07 -0.04
H -1.79 2.31 -0.85 0.00 0.00 0.00
H -2.69 0.91 -1.44 0.01 0.00 0.01
H -1.10 1.28 -2.11 0.02 0.00 -0.02
H -0.49 -1.69 0.09 0.00 -0.01 0.01
H -1.96 -1.42 -0.85 -0.01 0.01 0.01
H -0.38 -1.09 -1.56 0.01 0.00 0.00
H 0.28 2.01 0.40 0.01 0.00 -0.01
H 0.94 0.90 -0.79 -0.02 0.00 0.00
H 0.79 0.49 2.24 0.00 0.00 0.01
H 2.53 -1.04 2.01 -0.01 0.01 -0.01
H 4.35 -1.22 -0.36 -0.01 0.00 0.01
H 2.50 -2.68 -0.68 0.00 0.01 0.00
H 2.47 -0.50 -1.66 0.00 0.00 0.00

# C#CC[C@@H](CC=O)c1ccccc1

25
positions, forces
C -1.69 0.86 -2.68 -0.03 0.00 -0.01
C -0.58 0.74 -2.24 0.00 0.00 0.00
C 0.77 0.63 -1.69 0.02 0.00 0.00
C 0.81 0.66 -0.15 -0.01 -0.02 0.01
C 0.14 1.91 0.40 0.01 0.02 0.00
C 0.90 3.18 0.13 0.02 0.01 0.00
O 1.97 3.24 -0.42 -0.02 0.00 0.01
C 0.24 -0.61 0.45 -0.06 -0.05 0.02
C -1.13 -0.80 0.60 -0.03 0.03 -0.02
C -1.62 -1.99 1.12 0.02 -0.02 0.01
C -0.75 -3.00 1.51 -0.02 0.00 0.00
C 0.62 -2.82 1.37 -0.08 0.01 0.00
C 1.11 -1.63 0.84 -3.68 -0.48 0.36
H -2.67 0.95 -3.09 0.03 0.00 0.01
H 1.38 1.45 -2.07 -0.01 -0.01 0.00
H 1.22 -0.30 -2.03 -0.01 0.01 0.00
H 1.87 0.71 0.12 0.00 0.01 -0.01
H -0.87 2.04 0.01 0.00 0.00 0.00
H 0.03 1.84 1.49 0.00 0.00 0.00
H 0.40 4.11 0.47 0.01 -0.01 -0.01
H -1.82 -0.03 0.29 0.00 0.00 0.01
H -2.69 -2.13 1.23 0.01 0.00 0.00
H -1.13 -3.92 1.93 0.00 0.00 0.00
H 1.31 -3.59 1.68 0.00 0.01 0.00
H 2.09 -1.50 0.75 3.82 0.51 -0.37